# Conformers, calculated (gas phase, atoms numbered as in the SMILES, hydrogens last, ±0.1 kcal/mol)

## COc1cc(NCc2cccc3ccccc23)c(OC)c(N)n1

| conformer | shape | ΔE (kcal/mol) |
| --- | --- | --- |
| 1 | C1-O2-C3-C4 180°; C4-C5-N6-C7 -14°; C5-N6-C7-C8 177°; N6-C7-C8-C9 111°; C5-C18-O19-C20 91° | 0.00 |
| 2 | C1-O2-C3-C4 -179°; C4-C5-N6-C7 24°; C5-N6-C7-C8 124°; N6-C7-C8-C9 108°; C5-C18-O19-C20 97° | 0.41 |
| 3 | C1-O2-C3-C4 -180°; C4-C5-N6-C7 17°; C5-N6-C7-C8 167°; N6-C7-C8-C9 106°; C5-C18-O19-C20 -92° | 0.41 |
| 4 | C1-O2-C3-C4 -178°; C4-C5-N6-C7 13°; C5-N6-C7-C8 71°; N6-C7-C8-C9 3°; C5-C18-O19-C20 -87° | 1.88 |
| 5 | C1-O2-C3-C4 -179°; C4-C5-N6-C7 -22°; C5-N6-C7-C8 176°; N6-C7-C8-C9 -13°; C5-C18-O19-C20 -98° | 2.72 |

## CO[C@@]1(/C=C(/Br)c2cnno2)CCN[C@@H]2CCCC[C@@H]21

| conformer | shape | ΔE (kcal/mol) |
| --- | --- | --- |
| 1 | C1-O2-C3-C4 -69°; O2-C3-C4-C5 -28°; C4-C5-C7-C8 123°; O2 on C3 axial; C4 on C3 equatorial; C16 on C15 equatorial; C19 on C20 axial; N14 on C15 axial; C3 on C20 equatorial | 0.00 |
| 2 | C1-O2-C3-C4 -70°; O2-C3-C4-C5 -30°; C4-C5-C7-C8 -80°; O2 on C3 axial; C4 on C3 equatorial; C16 on C15 equatorial; C19 on C20 axial; N14 on C15 axial; C3 on C20 equatorial | 0.11 |
| 3 | C1-O2-C3-C4 -71°; O2-C3-C4-C5 121°; C4-C5-C7-C8 100°; O2 on C3 axial; C4 on C3 equatorial; C16 on C15 equatorial; C19 on C20 axial; N14 on C15 axial; C3 on C20 equatorial | 1.11 |
| 4 | C1-O2-C3-C4 -69°; O2-C3-C4-C5 131°; C4-C5-C7-C8 97°; O2 on C3 axial; C4 on C3 equatorial; C16 on C15 equatorial; C19 on C20 axial; N14 on C15 axial; C3 on C20 equatorial | 1.12 |
| 5 | C1-O2-C3-C4 70°; O2-C3-C4-C5 15°; C4-C5-C7-C8 56°; O2 on C3 axial; C4 on C3 equatorial; C16 on C15 equatorial; C19 on C20 axial; N14 on C15 axial; C3 on C20 equatorial | 1.94 |

## CO[C@@]1(/C=C(/Br)c2cnno2)CCN[C@H]2CCCC[C@@H]21

| conformer | shape | ΔE (kcal/mol) |
| --- | --- | --- |
| 1 | C1-O2-C3-C4 -161°; O2-C3-C4-C5 33°; C4-C5-C7-C8 -137°; O2 on C3 equatorial; C4 on C3 axial; C16 on C15 equatorial; C19 on C20 equatorial; N14 on C15 equatorial; C3 on C20 equatorial | 0.00 |
| 2 | C1-O2-C3-C4 169°; O2-C3-C4-C5 -12°; C4-C5-C7-C8 -91°; O2 on C3 equatorial; C4 on C3 axial; C16 on C15 equatorial; C19 on C20 equatorial; N14 on C15 equatorial; C3 on C20 equatorial | 0.96 |
| 3 | C1-O2-C3-C4 -68°; O2-C3-C4-C5 105°; C4-C5-C7-C8 110°; O2 on C3 equatorial; C4 on C3 axial; C16 on C15 equatorial; C19 on C20 equatorial; N14 on C15 equatorial; C3 on C20 equatorial | 1.99 |
| 4 | C1-O2-C3-C4 -67°; O2-C3-C4-C5 100°; C4-C5-C7-C8 -86°; O2 on C3 equatorial; C4 on C3 axial; C16 on C15 equatorial; C19 on C20 equatorial; N14 on C15 equatorial; C3 on C20 equatorial | 2.29 |
| 5 | C1-O2-C3-C4 -66°; O2-C3-C4-C5 100°; C4-C5-C7-C8 -86°; O2 on C3 equatorial; C4 on C3 axial; C16 on C15 equatorial; C19 on C20 equatorial; N14 on C15 equatorial; C3 on C20 equatorial | 2.85 |

## CC/C=C/c1cccc(CCl)c1

| conformer | shape | ΔE (kcal/mol) |
| --- | --- | --- |
| 1 | C1-C2-C3-C4 119°; C3-C4-C5-C6 -166°; C8-C9-C10-Cl11 95° | 0.00 |
| 2 | C1-C2-C3-C4 119°; C3-C4-C5-C6 -9°; C8-C9-C10-Cl11 88° | 0.02 |
| 3 | C1-C2-C3-C4 -119°; C3-C4-C5-C6 -12°; C8-C9-C10-Cl11 88° | 0.05 |
| 4 | C1-C2-C3-C4 -1°; C3-C4-C5-C6 15°; C8-C9-C10-Cl11 94° | 0.18 |